## Computed electron affinities of radicals (isolated molecules, 298.15 K, ±2 kJ/mol)

radical: anion | electron affinity (kJ/mol)
COC[N]c1ccccc1: COC[N-]c1ccccc1 | 179